## Heats of reaction (calculated, gas phase, 298.15 K, machine-learned potential, ±3 kJ/mol)

reaction	type	reaction enthalpy (kJ/mol)	Gibbs energy of reaction (kJ/mol)
O=[N+]([O-])c1cc[nH]c1[N+](=O)[O-] + water, O -> O=[N+]([O-])c1ccc[nH]1 + nitric acid, O[N+](=O)[O-]	reverse of the nitration of the aromatic ring with nitric acid	79	74
O=[N+]([O-])c1ccc(B(O)O)[nH]1 + water, O -> OB(O)c1ccc[nH]1 + nitric acid, O[N+](=O)[O-]	reverse of the nitration of the aromatic ring with nitric acid	125	120
C=Cc1ccc(-c2ccc(Cl)cc2)[nH]1 + water, O -> OCCc1ccc(-c2ccc(Cl)cc2)[nH]1	reverse of the loss of water	-31	17
O=[N+]([O-])c1cc(CO)[nH]c1-c1ccccc1 + water, O -> OCc1ccc(-c2ccccc2)[nH]1 + nitric acid, O[N+](=O)[O-]	reverse of the nitration of the aromatic ring with nitric acid	121	114